Heats of reaction, calculated (gas phase, 298.15 K, ±0.8 kcal/mol)

| reaction | type | ΔH (kcal/mol) | Gibbs energy of reaction (kcal/mol) |
| --- | --- | --- | --- |
| Cc1cccc(O)c1 + FC(F)F = Oc1cccc(C(F)(F)F)c1 + C | reverse of the exchange of groups with methane | -5.2 | -2.8 |
| O=[N+]([O-])c1ccc(O)cc1C(F)(F)F + O = Oc1cccc(C(F)(F)F)c1 + O[N+](=O)[O-] | reverse of the nitration of the aromatic ring with nitric acid | 22.3 | 20.5 |
| Oc1cc(C(F)(F)F)ccc1Cl + Cl = Oc1cccc(C(F)(F)F)c1 + ClCl | reverse of the chlorination of the aromatic ring | 30.0 | 29.3 |
| O=[N+]([O-])c1ccc(C(F)(F)F)cc1O + O = Oc1cccc(C(F)(F)F)c1 + O[N+](=O)[O-] | reverse of the nitration of the aromatic ring with nitric acid | 31.6 | 29.7 |